Conformers (computed, isolated molecules, atoms numbered as in the SMILES, hydrogens last, ±0.4 kJ/mol)

c1ccc(C[C@H]2C[C@H]3CCOC[C@@H]3CO2)cc1

conformer	shape	relative energy (kJ/mol)
1	C3-C4-C5-C6 -101°; C4-C5-C6-C7 65°; C5 on C6 equatorial; C9 on C8 equatorial; C12 on C13 equatorial; C7 on C8 equatorial; C14 on C13 equatorial	0.00
2	C3-C4-C5-C6 81°; C4-C5-C6-C7 172°; C5 on C6 equatorial; C9 on C8 equatorial; C12 on C13 equatorial; C7 on C8 equatorial; C14 on C13 equatorial	1.82
3	C3-C4-C5-C6 104°; C4-C5-C6-C7 -53°; C5 on C6 equatorial; C9 on C8 equatorial; C12 on C13 equatorial; C7 on C8 equatorial; C14 on C13 equatorial	1.95
4	C3-C4-C5-C6 -102°; C4-C5-C6-C7 65°	21.25
5	C3-C4-C5-C6 -72°; C4-C5-C6-C7 -53°	22.99

c1ccc(C[C@H]2CC[C@H]3NCc4oncc4[C@H]3C2)cc1

conformer	shape	relative energy (kJ/mol)
1	C3-C4-C5-C6 -74°; C4-C5-C6-C7 174°; C5 on C6 equatorial; N10 on C9 axial; C16 on C17 equatorial	0.00
2	C3-C4-C5-C6 75°; C4-C5-C6-C7 64°; C5 on C6 equatorial; N10 on C9 axial; C16 on C17 equatorial	0.88
3	C3-C4-C5-C6 -90°; C4-C5-C6-C7 -63°; C5 on C6 equatorial; N10 on C9 axial; C16 on C17 equatorial	1.80
4	C3-C4-C5-C6 72°; C4-C5-C6-C7 65°	20.41

c1ccc(C[C@H]2CC[C@H]3NCc4oncc4[C@@H]3C2)cc1

conformer	shape	relative energy (kJ/mol)
1	C3-C4-C5-C6 -71°; C4-C5-C6-C7 178°; C5 on C6 axial; N10 on C9 equatorial; C16 on C17 equatorial	0.00
2	C3-C4-C5-C6 106°; C4-C5-C6-C7 -177°; C5 on C6 axial; N10 on C9 equatorial; C16 on C17 equatorial	0.08
3	C3-C4-C5-C6 70°; C4-C5-C6-C7 60°; C5 on C6 axial; N10 on C9 equatorial; C16 on C17 equatorial	1.90
4	C3-C4-C5-C6 -92°; C4-C5-C6-C7 -69°; C5 on C6 axial; N10 on C9 equatorial; C16 on C17 equatorial	12.08
5	C3-C4-C5-C6 -101°; C4-C5-C6-C7 68°	17.97

c1ccc(C[C@H]2CC[C@@H]3NCc4oncc4[C@@H]3C2)cc1

conformer	shape	relative energy (kJ/mol)
1	C3-C4-C5-C6 108°; C4-C5-C6-C7 175°; C5 on C6 equatorial; N10 on C9 equatorial; C16 on C17 axial	0.00
2	C3-C4-C5-C6 -107°; C4-C5-C6-C7 62°; C5 on C6 equatorial; N10 on C9 equatorial; C16 on C17 axial	2.51
3	C3-C4-C5-C6 -91°; C4-C5-C6-C7 -63°; C5 on C6 equatorial; N10 on C9 equatorial; C16 on C17 axial	5.25
4	C3-C4-C5-C6 -91°; C4-C5-C6-C7 -70°	13.38
5	C3-C4-C5-C6 -69°; C4-C5-C6-C7 174°	14.30

c1ccc(C[C@H]2CC[C@H]3OCNC[C@H]3NC2)cc1

conformer	shape	relative energy (kJ/mol)
1	C3-C4-C5-C6 -69°; C4-C5-C6-C7 169°; C8 on C9 equatorial; N15 on C14 axial	0.00
2	C3-C4-C5-C6 -106°; C4-C5-C6-C7 69°; C8 on C9 equatorial; N15 on C14 axial	2.15
3	C3-C4-C5-C6 -72°; C4-C5-C6-C7 177°; C8 on C9 equatorial; N15 on C14 axial	2.77
4	C3-C4-C5-C6 74°; C4-C5-C6-C7 63°	12.33
5	C3-C4-C5-C6 -68°; C4-C5-C6-C7 170°	13.36

c1ccc(C[C@H]2CC[C@H]3OCNC[C@@H]3NC2)cc1

conformer	shape	relative energy (kJ/mol)
1	C3-C4-C5-C6 -69°; C4-C5-C6-C7 175°; C8 on C9 equatorial; N15 on C14 equatorial	0.00
2	C3-C4-C5-C6 68°; C4-C5-C6-C7 66°; C8 on C9 equatorial; N15 on C14 equatorial	0.59
3	C3-C4-C5-C6 -71°; C4-C5-C6-C7 166°; C8 on C9 equatorial; N15 on C14 equatorial	3.90
4	C3-C4-C5-C6 -95°; C4-C5-C6-C7 -65°; C8 on C9 equatorial; N15 on C14 equatorial	4.13
5	C3-C4-C5-C6 -105°; C4-C5-C6-C7 59°; C8 on C9 equatorial; N15 on C14 equatorial	4.81